Calculated bond strengths (gas phase, 298.15 K, some bonds left out, ±0.5 kcal/mol):

CS(=O)(=O)c1nn[nH]n1:

bond	radicals formed	bond dissociation enthalpy (kcal/mol)
C-S	methyl radical, [CH3] + O=[S](=O)c1nn[nH]n1	76.0
C-S	C[S](=O)=O + [c]1nn[nH]n1	82.4
C-H	[CH2]S(=O)(=O)c1nn[nH]n1 + hydrogen atom, [H]	105.1
N-H	CS(=O)(=O)C1=N[N]N=N1 + hydrogen atom, [H]	114.9

c1cncc(CCCc2ccc3cccnc3c2)c1:

bond	radicals formed	bond dissociation enthalpy (kcal/mol)
C-C	[c]1cccnc1 + [CH2]CCc1ccc2cccnc2c1	104.5
C-C	[CH2]c1cccnc1 + [CH2]Cc1ccc2cccnc2c1	78.9
C-C	[CH2]Cc1cccnc1 + [CH2]c1ccc2cccnc2c1	78.2
C-C	[CH2]CCc1cccnc1 + [c]1ccc2cccnc2c1	104.4
C-H	[c]1cncc(CCCc2ccc3cccnc3c2)c1 + hydrogen atom, [H]	113.0
C-H	[c]1ccc(CCCc2ccc3cccnc3c2)cn1 + hydrogen atom, [H]	107.3
C-H	[c]1ncccc1CCCc1ccc2cccnc2c1 + hydrogen atom, [H]	105.9
C-H	[CH](CCc1ccc2cccnc2c1)c1cccnc1 + hydrogen atom, [H]	88.7
C-H	[CH](Cc1cccnc1)Cc1ccc2cccnc2c1 + hydrogen atom, [H]	98.4
C-H	[CH](CCc1cccnc1)c1ccc2cccnc2c1 + hydrogen atom, [H]	86.9
C-H	[c]1cc2cccnc2cc1CCCc1cccnc1 + hydrogen atom, [H]	112.5
C-H	[c]1cc(CCCc2cccnc2)cc2ncccc12 + hydrogen atom, [H]	112.7
C-H	[c]1ccnc2cc(CCCc3cccnc3)ccc12 + hydrogen atom, [H]	112.4
C-H	[c]1cnc2cc(CCCc3cccnc3)ccc2c1 + hydrogen atom, [H]	113.2
C-H	[c]1ccc2ccc(CCCc3cccnc3)cc2n1 + hydrogen atom, [H]	106.0
C-H	[c]1c(CCCc2cccnc2)ccc2cccnc12 + hydrogen atom, [H]	114.4
C-H	[c]1ccncc1CCCc1ccc2cccnc2c1 + hydrogen atom, [H]	111.7

CCNC(=O)CCl:

bond	radicals formed	bond dissociation enthalpy (kcal/mol)
C-C	methyl radical, [CH3] + [CH2]NC(=O)CCl	83.9
C-N	ethyl radical, [CH2]C + [NH]C(=O)CCl	99.0
C-N	CC[NH] + O=[C]CCl	98.9
C-C	CCN[C]=O + [CH2]Cl	85.8
C-Cl	[CH2]C(=O)NCC + chlorine atom, [Cl]	80.6
C-H	[CH2]CNC(=O)CCl + hydrogen atom, [H]	102.3
C-H	C[CH]NC(=O)CCl + hydrogen atom, [H]	93.0
N-H	CC[N]C(=O)CCl + hydrogen atom, [H]	109.9
C-H	CCNC(=O)[CH]Cl + hydrogen atom, [H]	93.4

CC(C)c1ccc(F)s1:

bond	radicals formed	bond dissociation enthalpy (kcal/mol)
C-C	methyl radical, [CH3] + C[CH]c1ccc(F)s1	73.6
C-C	isopropyl radical, C[CH]C + Fc1cc[c]s1	106.7
C-F	CC(C)c1cc[c]s1 + fluorine atom, [F]	124.0
C-H	[CH2]C(C)c1ccc(F)s1 + hydrogen atom, [H]	101.9
C-H	C[C](C)c1ccc(F)s1 + hydrogen atom, [H]	82.7
C-H	CC(C)c1[c]cc(F)s1 + hydrogen atom, [H]	115.2
C-H	CC(C)c1c[c]c(F)s1 + hydrogen atom, [H]	117.6

COC(=O)C(O)C(F)(F)F:

bond	radicals formed	bond dissociation enthalpy (kcal/mol)
C-O	methyl radical, [CH3] + [O]C(=O)C(O)C(F)(F)F	92.2
C-O	methoxy radical, C[O] + O=[C]C(O)C(F)(F)F	102.8
C-C	CO[C]=O + O[CH]C(F)(F)F	87.6
C-O	COC(=O)[CH]C(F)(F)F + hydroxyl radical, [OH]	93.5
C-C	COC(=O)[CH]O + F[C](F)F	80.7
C-F	COC(=O)C(O)[C](F)F + fluorine atom, [F]	126.4
C-H	[CH2]OC(=O)C(O)C(F)(F)F + hydrogen atom, [H]	100.6
C-H	COC(=O)[C](O)C(F)(F)F + hydrogen atom, [H]	88.2
O-H	COC(=O)C([O])C(F)(F)F + hydrogen atom, [H]	112.5

CC(C[Si](C)(C)C)OC(=O)CN(C)C:

bond	radicals formed	bond dissociation enthalpy (kcal/mol)
C-C	methyl radical, [CH3] + CN(C)CC(=O)O[CH]C[Si](C)(C)C	87.8
C-C	C[CH]OC(=O)CN(C)C + [CH2][Si](C)(C)C	86.9
C-Si	[CH2]C(C)OC(=O)CN(C)C + C[Si](C)C	91.7
C-Si	CC(C[Si](C)C)OC(=O)CN(C)C + methyl radical, [CH3]	92.8
C-O	CC([O])C[Si](C)(C)C + CN(C)C[C]=O	99.0
C-C	CC(C[Si](C)(C)C)O[C]=O + [CH2]N(C)C	82.9
C-N	[CH2]C(=O)OC(C)C[Si](C)(C)C + C[N]C	74.1
C-N	C[N]CC(=O)OC(C)C[Si](C)(C)C + methyl radical, [CH3]	79.0
C-H	[CH2]C(C[Si](C)(C)C)OC(=O)CN(C)C + hydrogen atom, [H]	102.4
C-H	C[C](C[Si](C)(C)C)OC(=O)CN(C)C + hydrogen atom, [H]	97.9
C-H	CC([CH][Si](C)(C)C)OC(=O)CN(C)C + hydrogen atom, [H]	98.8
C-H	[CH2][Si](C)(C)CC(C)OC(=O)CN(C)C + hydrogen atom, [H]	101.3
C-H	CC(C[Si](C)(C)C)OC(=O)[CH]N(C)C + hydrogen atom, [H]	81.9
C-H	[CH2]N(C)CC(=O)OC(C)C[Si](C)(C)C + hydrogen atom, [H]	92.5

CSCCCCCc1ccccc1:

bond	radicals formed	bond dissociation enthalpy (kcal/mol)
C-S	methyl radical, [CH3] + [S]CCCCCc1ccccc1	73.0
C-S	C[S] + [CH2]CCCCc1ccccc1	72.8
C-C	[CH2]SC + [CH2]CCCc1ccccc1	81.3
C-C	[CH2]CSC + [CH2]CCc1ccccc1	88.2
C-C	[CH2]CCSC + [CH2]Cc1ccccc1	89.6
C-C	[CH2]CCCSC + benzyl radical, [CH2]c1ccccc1	77.4
C-C	[CH2]CCCCSC + phenyl radical, [c]1ccccc1	102.9
C-H	[CH2]SCCCCCc1ccccc1 + hydrogen atom, [H]	93.1
C-H	CS[CH]CCCCc1ccccc1 + hydrogen atom, [H]	92.7
C-H	CSC[CH]CCCc1ccccc1 + hydrogen atom, [H]	97.5
C-H	CSCC[CH]CCc1ccccc1 + hydrogen atom, [H]	97.4
C-H	CSCCC[CH]Cc1ccccc1 + hydrogen atom, [H]	98.8
C-H	CSCCCC[CH]c1ccccc1 + hydrogen atom, [H]	88.1
C-H	CSCCCCCc1[c]cccc1 + hydrogen atom, [H]	112.3
C-H	CSCCCCCc1c[c]ccc1 + hydrogen atom, [H]	112.4
C-H	CSCCCCCc1cc[c]cc1 + hydrogen atom, [H]	112.9

CC1CCC(C(C)(C)C)CC1:

bond	radicals formed	bond dissociation enthalpy (kcal/mol)
C-C	methyl radical, [CH3] + CC(C)(C)C1CC[CH]CC1	89.4
C-C	CC1CC[CH]CC1 + tert-butyl radical, C[C](C)C	83.2
C-C	C[C](C)C1CCC(C)CC1 + methyl radical, [CH3]	85.5
C-H	[CH2]C1CCC(C(C)(C)C)CC1 + hydrogen atom, [H]	101.7
C-H	C[C]1CCC(C(C)(C)C)CC1 + hydrogen atom, [H]	97.3
C-H	CC1[CH]CC(C(C)(C)C)CC1 + hydrogen atom, [H]	99.1
C-H	CC1C[CH]C(C(C)(C)C)CC1 + hydrogen atom, [H]	98.3
C-H	CC1CC[C](C(C)(C)C)CC1 + hydrogen atom, [H]	97.4
C-H	[CH2]C(C)(C)C1CCC(C)CC1 + hydrogen atom, [H]	101.7